Bond lengths and angles of CC(C)(C)[C@H]1C[C@H](O)CC[C@@H]1C(=O)O, computed (gas phase, atoms numbered as in the SMILES, hydrogens last)

{"bond": "C1-C2", "length_angstrom": 1.533}
{"bond": "C2-C3", "length_angstrom": 1.533}
{"bond": "C2-C4", "length_angstrom": 1.530}
{"bond": "C2-C5", "length_angstrom": 1.559}
{"bond": "C5-C6", "length_angstrom": 1.536}
{"bond": "C6-C7", "length_angstrom": 1.523}
{"bond": "C7-O8", "length_angstrom": 1.427}
{"bond": "C7-C9", "length_angstrom": 1.514}
{"bond": "C9-C10", "length_angstrom": 1.518}
{"bond": "C10-C11", "length_angstrom": 1.538}
{"bond": "C11-C12", "length_angstrom": 1.504}
{"bond": "C12=O13", "length_angstrom": 1.206}
{"bond": "C12-O14", "length_angstrom": 1.350}
{"bond": "C11-C5", "length_angstrom": 1.544}
{"bond": "C1-H15", "length_angstrom": 1.092}
{"bond": "C1-H16", "length_angstrom": 1.089}
{"bond": "C1-H17", "length_angstrom": 1.090}
{"bond": "C3-H18", "length_angstrom": 1.091}
{"bond": "C3-H19", "length_angstrom": 1.087}
{"bond": "C3-H20", "length_angstrom": 1.091}
{"bond": "C4-H21", "length_angstrom": 1.091}
{"bond": "C4-H22", "length_angstrom": 1.091}
{"bond": "C4-H23", "length_angstrom": 1.090}
{"bond": "C5-H24", "length_angstrom": 1.095}
{"bond": "C6-H25", "length_angstrom": 1.094}
{"bond": "C6-H26", "length_angstrom": 1.090}
{"bond": "C7-H27", "length_angstrom": 1.095}
{"bond": "O8-H28", "length_angstrom": 0.959}
{"bond": "C9-H29", "length_angstrom": 1.090}
{"bond": "C9-H30", "length_angstrom": 1.093}
{"bond": "C10-H31", "length_angstrom": 1.091}
{"bond": "C10-H32", "length_angstrom": 1.089}
{"bond": "C11-H33", "length_angstrom": 1.092}
{"bond": "O14-H34", "length_angstrom": 0.966}

{"angle": "C1-C2-C3", "value_degrees": 106.5}
{"angle": "C1-C2-C4", "value_degrees": 108.7}
{"angle": "C1-C2-C5", "value_degrees": 109.8}
{"angle": "C3-C2-C4", "value_degrees": 108.5}
{"angle": "C3-C2-C5", "value_degrees": 111.1}
{"angle": "C4-C2-C5", "value_degrees": 112.1}
{"angle": "C2-C5-C6", "value_degrees": 111.8}
{"angle": "C2-C5-C11", "value_degrees": 114.9}
{"angle": "C6-C5-C11", "value_degrees": 107.7}
{"angle": "C5-C6-C7", "value_degrees": 114.3}
{"angle": "C6-C7-O8", "value_degrees": 111.4}
{"angle": "C6-C7-C9", "value_degrees": 111.4}
{"angle": "O8-C7-C9", "value_degrees": 106.6}
{"angle": "C7-C9-C10", "value_degrees": 110.4}